Conformers of CO[C@H]1CCN(C(=O)O)CS1 (computed, isolated molecules, atoms numbered as in the SMILES, hydrogens last, ±0.004 eV)

| conformer | shape | energy above the lowest (eV) |
| --- | --- | --- |
| 1 | C1-O2-C3-C4 170°; C5-N6-C7-O8 168°; N6-C7-O9-H20 -178° | 0.000 |
| 2 | C1-O2-C3-C4 170°; C5-N6-C7-O8 171°; N6-C7-O9-H20 -180° | 0.060 |
| 3 | C1-O2-C3-C4 171°; C5-N6-C7-O8 -11°; N6-C7-O9-H20 178° | 0.063 |
| 4 | C1-O2-C3-C4 -54°; C5-N6-C7-O8 -12°; N6-C7-O9-H20 178° | 0.069 |
| 5 | C1-O2-C3-C4 86°; C5-N6-C7-O8 168°; N6-C7-O9-H20 -178° | 0.115 |